**Tautomeric equilibria (calculated, gas phase, 298.15 K, ±1.9 kJ/mol)**

{"tautomer_a": "C=CCCCCC=C(O)O", "tautomer_b": "C=CCCCCCC(=O)O", "delta_h_a_to_b_kj_per_mol": -109, "delta_g_a_to_b_kj_per_mol": -107}